Bond dissociation enthalpy by substituent, calculated (isolated molecules, 298.15 K, machine-learned potential, ±0.5 kcal/mol)

{"substituent": "dimethylamino", "molecule": "CN(C)c1cc2cccc(Cl)c2[nH]1", "product": "CN(C)c1cc2c[c]cc(Cl)c2[nH]1 + [H]", "bond_dissociation_enthalpy_kcal_per_mol": 113.0}
{"substituent": "methylthio", "molecule": "CSc1cc2cccc(Cl)c2[nH]1", "product": "CSc1cc2c[c]cc(Cl)c2[nH]1 + [H]", "bond_dissociation_enthalpy_kcal_per_mol": 113.2}
{"substituent": "methoxy", "molecule": "COc1cc2cccc(Cl)c2[nH]1", "product": "COc1cc2c[c]cc(Cl)c2[nH]1 + [H]", "bond_dissociation_enthalpy_kcal_per_mol": 113.1}
{"substituent": "methylsulfonyl", "molecule": "CS(=O)(=O)c1cc2cccc(Cl)c2[nH]1", "product": "CS(=O)(=O)c1cc2c[c]cc(Cl)c2[nH]1 + [H]", "bond_dissociation_enthalpy_kcal_per_mol": 113.5}
{"substituent": "aminomethyl", "molecule": "NCc1cc2cccc(Cl)c2[nH]1", "product": "NCc1cc2c[c]cc(Cl)c2[nH]1 + [H]", "bond_dissociation_enthalpy_kcal_per_mol": 113.1}

{"substituent": "amino", "molecule": "NCOC(=O)COO", "product": "[CH2]N + [O]C(=O)COO", "bond_dissociation_enthalpy_kcal_per_mol": 90.5}
{"substituent": "methyl", "molecule": "CCOC(=O)COO", "product": "[CH2]C + [O]C(=O)COO", "bond_dissociation_enthalpy_kcal_per_mol": 92.8}
{"substituent": "H", "molecule": "COC(=O)COO", "product": "[CH3] + [O]C(=O)COO", "bond_dissociation_enthalpy_kcal_per_mol": 90.7}
{"substituent": "vinyl", "molecule": "C=CCOC(=O)COO", "product": "[CH2]C=C + [O]C(=O)COO", "bond_dissociation_enthalpy_kcal_per_mol": 77.0}
{"substituent": "dimethylamino", "molecule": "CN(C)COC(=O)COO", "product": "[CH2]N(C)C + [O]C(=O)COO", "bond_dissociation_enthalpy_kcal_per_mol": 88.6}

{"substituent": "aminomethyl", "molecule": "CC(C)(C)C(O)C(=O)OCCN", "product": "CC(C)(C)[CH]O + NCCO[C]=O", "bond_dissociation_enthalpy_kcal_per_mol": 90.2}
{"substituent": "chloro", "molecule": "CC(C)(C)C(O)C(=O)OCCl", "product": "CC(C)(C)[CH]O + O=[C]OCCl", "bond_dissociation_enthalpy_kcal_per_mol": 91.0}
{"substituent": "cyano", "molecule": "CC(C)(C)C(O)C(=O)OCC#N", "product": "CC(C)(C)[CH]O + N#CCO[C]=O", "bond_dissociation_enthalpy_kcal_per_mol": 91.9}
{"substituent": "acetyl", "molecule": "CC(=O)COC(=O)C(O)C(C)(C)C", "product": "CC(=O)CO[C]=O + CC(C)(C)[CH]O", "bond_dissociation_enthalpy_kcal_per_mol": 91.2}
{"substituent": "benzyl", "molecule": "CC(C)(C)C(O)C(=O)OCCc1ccccc1", "product": "CC(C)(C)[CH]O + O=[C]OCCc1ccccc1", "bond_dissociation_enthalpy_kcal_per_mol": 90.9}